Bond strengths (calculated, isolated molecules, 298.15 K, from a machine-learned potential, ±0.4 kcal/mol)

OCCC1COCO1

bond	radicals formed	bond dissociation enthalpy (kcal/mol)
O-H	[O]CCC1COCO1 + hydrogen atom ([H])	106.0
C-H	OC[CH]C1COCO1 + hydrogen atom ([H])	101.2
C-O	hydroxyl radical ([OH]) + [CH2]CC1COCO1	95.8
C-H	OCCC1[CH]OCO1 + hydrogen atom ([H])	95.6
C-H	OCC[C]1COCO1 + hydrogen atom ([H])	95.1
C-H	OCCC1CO[CH]O1 + hydrogen atom ([H])	93.9
C-H	O[CH]CC1COCO1 + hydrogen atom ([H])	93.7
C-C	[CH2]O + [CH2]C1COCO1	89.0
C-C	[CH2]CO + [CH]1COCO1	88.8

SC1COCO1

bond	radicals formed	bond dissociation enthalpy (kcal/mol)
C-H	SC1CO[CH]O1 + hydrogen atom ([H])	94.7
C-H	SC1[CH]OCO1 + hydrogen atom ([H])	94.4
C-H	S[C]1COCO1 + hydrogen atom ([H])	93.9
S-H	[S]C1COCO1 + hydrogen atom ([H])	88.0
C-S	sulfanyl radical ([SH]) + [CH]1COCO1	72.1

c1coc(C2COCO2)c1

bond	radicals formed	bond dissociation enthalpy (kcal/mol)
C-H	[c]1ccoc1C1COCO1 + hydrogen atom ([H])	120.8
C-H	[c]1ccc(C2COCO2)o1 + hydrogen atom ([H])	119.9
C-H	[c]1coc(C2COCO2)c1 + hydrogen atom ([H])	119.8
C-C	[c]1ccco1 + [CH]1COCO1	107.2
C-H	[CH]1OCOC1c1ccco1 + hydrogen atom ([H])	96.4
C-H	[CH]1OCC(c2ccco2)O1 + hydrogen atom ([H])	93.9
C-H	c1coc([C]2COCO2)c1 + hydrogen atom ([H])	82.4

BrC1=NOCC1

bond	radicals formed	bond dissociation enthalpy (kcal/mol)
C-H	BrC1=NO[CH]C1 + hydrogen atom ([H])	93.7
C-H	BrC1=NOC[CH]1 + hydrogen atom ([H])	83.9
C-Br	bromine atom ([Br]) + [C]1=NOCC1	80.7